**Electron affinities of radicals, computed (gas phase, 298.15 K, machine-learned potential, ±0.5 kcal/mol)**

radical: anion, electron affinity (kcal/mol)
CCCNC(=O)[CH]OC: CCCNC(=O)[CH-]OC, 25.5
CSCC(=O)O[CH]C#N: CSCC(=O)O[CH-]C#N, 43.0
CS[CH]C(=O)OCC#N: CS[CH-]C(=O)OCC#N, 51.6
[O]C1C=CC(CO)C=C1: [O-]C1C=CC(CO)C=C1, 52.1
N=C[CH]C=O: N=C[CH-]C=O, 59.7
[O]CC1C=CC(O)C=C1: [O-]CC1C=CC(O)C=C1, 62.1
CCC[N]C(=O)COC: CCC[N-]C(=O)COC, 64.6
[O]OC(=O)CC=O: O=CCC(=O)O[O-], 65.8
[C]#CC(=C)C=CSC: [C-]#CC(=C)C=CSC, 74.8
O=C[CH]C(=O)OO: O=C[CH-]C(=O)OO, 77.6